# Electron affinities of radicals (computed, isolated molecules, 298.15 K, ±2 kJ/mol)

radical                    anion                       electron affinity (kJ/mol)
C#Cc1cccc(C(=O)NC[NH])c1   C#Cc1cccc(C(=O)NC[NH-])c1   152
[CH2]C(=O)c1cnc(N(C)C)cn1  [CH2-]C(=O)c1cnc(N(C)C)cn1  192
CP(C)[C]1CCOC1=O           CP(C)[C-]1CCOC1=O           194
C#CC[C](C=C)C(=O)O         C#CC[C-](C=C)C(=O)O         195
C#Cc1cccc(C(=O)[N]CN)c1    C#Cc1cccc(C(=O)[N-]CN)c1    308
[C]#Cc1cccc(C(=O)NCN)c1    [C-]#Cc1cccc(C(=O)NCN)c1    335
C#CCC(C=C)C([O])=O         C#CCC(C=C)C(=O)[O-]         360
[C]#CCC(C=C)C(=O)O         [C-]#CCC(C=C)C(=O)O         361